## Computed geometry and vibrations (gas phase, Å, at the energy minimum)

### C[S@@](=O)[C@H]1O[C@H]1CCO, C5H10O3S

19
C[S@@](=O)[C@H]1O[C@H]1CCO
C -2.217 -2.148 0.340
S -1.275 -0.668 0.695
O -0.267 -1.041 1.729
C -0.398 -0.637 -0.879
O -0.881 0.318 -1.810
C 0.403 0.541 -1.196
C 0.548 1.702 -0.257
C 1.871 1.612 0.503
O 2.152 0.318 0.988
H -2.833 -1.963 -0.539
H -1.525 -2.971 0.175
H -2.844 -2.349 1.205
H -0.132 -1.616 -1.268
H 1.233 0.373 -1.873
H 0.522 2.632 -0.828
H -0.296 1.730 0.432
H 2.694 1.861 -0.167
H 1.869 2.352 1.308
H 1.377 -0.044 1.442

Harmonic vibrations (cm^-1): 54, 110, 137, 141, 208, 231, 246, 279, 340, 353, 403, 513, 529, 610, 708, 738, 828, 857, 892, 932, 954, 972, 1030, 1067, 1084, 1113, 1132, 1150, 1227, 1257, 1280, 1328, 1337, 1352, 1396, 1451, 1455, 1474, 1475, 1507, 1527, 3019, 3043, 3051, 3075, 3100, 3127, 3145, 3149, 3163, 3673
Zero-point energy: 4.167 eV
Entropy at 298.15 K (vibrations below 60 cm^-1 counted as 60): 410.2 J/(mol K)
Rotational constants (GHz): 2.158, 1.101, 0.823

### NC[C@@H]1c2c[nH]nc2C[C@@H]1[C@@H](O)n1cccn1, C11H15N5O

32
NC[C@@H]1c2c[nH]nc2C[C@@H]1[C@@H](O)n1cccn1
N -1.382 2.063 -0.956
C -0.060 2.473 -0.473
C 0.922 1.303 -0.522
C 1.053 0.744 -1.907
C 1.515 1.028 -3.172
N 1.157 -0.042 -3.931
N 0.492 -1.004 -3.251
C 0.434 -0.509 -2.023
C -0.150 -0.983 -0.733
C 0.506 0.008 0.265
C -0.296 0.232 1.544
O -1.625 0.597 1.352
N -0.314 -1.009 2.313
C -1.332 -1.883 2.460
C -0.834 -2.945 3.187
C 0.510 -2.610 3.424
N 0.824 -1.432 2.886
H -1.304 1.689 -1.894
H -2.008 2.856 -0.999
H -0.173 2.817 0.557
H 0.364 3.300 -1.051
H 1.871 1.668 -0.125
H 2.059 1.853 -3.596
H 1.361 -0.194 -4.901
H 0.103 -2.014 -0.494
H -1.237 -0.896 -0.732
H 1.442 -0.444 0.597
H 0.229 0.960 2.172
H -1.711 1.024 0.474
H -2.305 -1.668 2.059
H -1.368 -3.821 3.506
H 1.260 -3.162 3.964

Harmonic vibrations (cm^-1): 36, 44, 70, 90, 115, 183, 206, 218, 245, 262, 297, 315, 329, 374, 467, 476, 502, 517, 618, 642, 657, 667, 674, 700, 750, 766, 785, 799, 809, 816, 840, 860, 897, 919, 931, 934, 964, 976, 992, 1027, 1043, 1052, 1064, 1088, 1105, 1109, 1162, 1170, 1178, 1184, 1201, 1227, 1252, 1273, 1280, 1286, 1322, 1332, 1345, 1358, 1371, 1378, 1403, 1425, 1442, 1443, 1477, 1488, 1498, 1516, 1522, 1528, 1547, 1619, 1649, 3009, 3010, 3056, 3061, 3073, 3075, 3115, 3250, 3263, 3271, 3296, 3387, 3496, 3584, 3683
Zero-point energy: 7.299 eV
Entropy at 298.15 K (vibrations below 60 cm^-1 counted as 60): 494.9 J/(mol K)
Rotational constants (GHz): 0.954, 0.306, 0.267